Conformers of CCO[C@@H](CN[C@@H]1CCCO1)S[C@@]1(C(F)F)C[C@@H](F)N1 (calculated, isolated molecules, atoms numbered as in the SMILES, hydrogens last, from a machine-learned potential, ±0.004 eV)

conformer,shape,relative energy (eV)
1,C1-C2-O3-C4 180°; C2-O3-C4-C5 165°; O3-C4-C5-N6 -62°; C4-C5-N6-C7 178°; C5-N6-C7-C8 -175°,0.000
2,C1-C2-O3-C4 -179°; C2-O3-C4-C5 161°; O3-C4-C5-N6 -67°; C4-C5-N6-C7 -172°; C5-N6-C7-C8 -172°,0.101
3,C1-C2-O3-C4 177°; C2-O3-C4-C5 90°; O3-C4-C5-N6 -170°; C4-C5-N6-C7 180°; C5-N6-C7-C8 -84°; hydrogen bond N20-H···O3 2.21 Å,0.129
4,C1-C2-O3-C4 -172°; C2-O3-C4-C5 -58°; O3-C4-C5-N6 -56°; C4-C5-N6-C7 175°; C5-N6-C7-C8 -70°; hydrogen bond N20-H···O3 2.12 Å,0.147
5,C1-C2-O3-C4 -176°; C2-O3-C4-C5 -58°; O3-C4-C5-N6 -56°; C4-C5-N6-C7 156°; C5-N6-C7-C8 66°,0.200